Dissociation curves, calculated (gas phase, molecules kept rigid in the shapes that they have in contact, zero with the same shapes far apart, ±0.4 kJ/mol)

**C#CCC(N)=S and c1cnc[nH]1, H···N**

distance (Å)	interaction energy (kJ/mol)
1.50	-21
1.70	-45
1.90	-50
2.10	-47
2.30	-41
2.60	-32
2.90	-24
3.40	-15
3.90	-9
4.90	-4
5.90	-2
7.90	-1

**CC#CC(Cl)Cl and COC=O (methyl formate), C···C**

distance (Å)	interaction energy (kJ/mol)
2.88	-8
3.08	-19
3.28	-21
3.48	-20
3.68	-17
3.98	-13
4.28	-9
4.78	-5
5.28	-3
6.28	-1
7.28	0
9.28	0

**CC(=O)[C@@H](O)F and O=c1cc[nH]c(=O)[nH]1 (uracil), H···O**

distance (Å)	interaction energy (kJ/mol)
1.38	-17
1.58	-47
1.78	-53
1.98	-50
2.18	-43
2.48	-32
2.78	-22
3.28	-12
3.78	-7
4.78	-2
5.78	-1
7.78	0

**C#CC[SiH2]C and Cl (hydrogen chloride), C···Cl**

distance (Å)	interaction energy (kJ/mol)
3.09	-9
3.29	-18
3.49	-20
3.69	-19
3.89	-17
4.19	-13
4.49	-9
4.99	-6
5.49	-3
6.49	-1
7.49	-1
9.49	0

**CCCP and O=c1cccc[nH]1 (2-pyridone), P···H**

distance (Å)	interaction energy (kJ/mol)
2.11	-16
2.31	-28
2.51	-31
2.71	-30
2.91	-26
3.21	-20
3.51	-15
4.01	-9
4.51	-6
5.51	-2
6.51	-1
8.51	0

**O=CC=C=CF and c1ccncc1 (pyridine), C···N**

distance (Å)	interaction energy (kJ/mol)
2.44	-9
2.64	-18
2.84	-20
3.04	-19
3.24	-16
3.54	-13
3.84	-10
4.34	-6
4.84	-4
5.84	-2
6.84	-1
8.84	-1